Conformers, calculated (gas phase, atoms numbered as in the SMILES, hydrogens last, ±0.1 kcal/mol):

CC(=O)O[C@@H](Br)CC#N

conformer: shape | ΔE (kcal/mol)
- 1: C1-C2-O4-C5 -178°; C2-O4-C5-Br6 86°; O4-C5-C7-C8 63° | 0.00
- 2: C1-C2-O4-C5 -179°; C2-O4-C5-Br6 156°; O4-C5-C7-C8 -53° | 2.10
- 3: C1-C2-O4-C5 -176°; C2-O4-C5-Br6 151°; O4-C5-C7-C8 178° | 2.38
- 4: C1-C2-O4-C5 173°; C2-O4-C5-Br6 -68°; O4-C5-C7-C8 162° | 3.44

CC(=O)O[C@@H](Br)CC1CCC1

- 1: C1-C2-O4-C5 -176°; C2-O4-C5-Br6 86°; O4-C5-C7-C8 66°; C5-C7-C8-C9 65° | 0.00
- 2: C1-C2-O4-C5 -175°; C2-O4-C5-Br6 84°; O4-C5-C7-C8 176°; C5-C7-C8-C9 -167° | 0.10
- 3: C1-C2-O4-C5 -178°; C2-O4-C5-Br6 140°; O4-C5-C7-C8 175°; C5-C7-C8-C9 -165° | 1.42
- 4: C1-C2-O4-C5 -180°; C2-O4-C5-Br6 153°; O4-C5-C7-C8 -52°; C5-C7-C8-C9 178° | 1.85
- 5: C1-C2-O4-C5 -177°; C2-O4-C5-Br6 86°; O4-C5-C7-C8 78°; C5-C7-C8-C9 -47° | 2.13

CC(=O)O[C@@H](Br)CCO

- 1: C1-C2-O4-C5 -174°; C2-O4-C5-Br6 135°; O4-C5-C7-C8 65°; C5-C7-C8-O9 61°; C7-C8-O9-H18 -81°; hydrogen bond O9-H···O3 2.04 Å | 0.00
- 2: C1-C2-O4-C5 -177°; C2-O4-C5-Br6 82°; O4-C5-C7-C8 174°; C5-C7-C8-O9 -60°; C7-C8-O9-H18 172° | 0.89
- 3: C1-C2-O4-C5 -177°; C2-O4-C5-Br6 84°; O4-C5-C7-C8 64°; C5-C7-C8-O9 60°; C7-C8-O9-H18 -178° | 1.11
- 4: C1-C2-O4-C5 -176°; C2-O4-C5-Br6 83°; O4-C5-C7-C8 175°; C5-C7-C8-O9 -172°; C7-C8-O9-H18 -75° | 2.50
- 5: C1-C2-O4-C5 177°; C2-O4-C5-Br6 138°; O4-C5-C7-C8 68°; C5-C7-C8-O9 -74°; C7-C8-O9-H18 173° | 2.84